**Calculated isomers of C9H19O4P (gas phase, 298.15 K, from a machine-learned potential, ±1 kJ/mol)**

isomer	enthalpy above the lowest of these (kJ/mol)
COP(=O)(OC)[C@H]1C[C@@H](C(C)C)CO1	0.0
COP(=O)(OC)[C@H]1C[C@H](C(C)C)CO1	0.0